Calculated geometry (isolated molecules, Å, at the energy minimum):

**C[C@]1(OC(F)(F)F)C[C@H](NCc2nnns2)[C@@H]2OCN[C@H]21, C10H14F3N5O2S**

Rotational constants (GHz): 0.745, 0.131, 0.128

35
C[C@]1(OC(F)(F)F)C[C@H](NCc2nnns2)[C@@H]2OCN[C@H]21 C10H14F3N5O2S
C -0.837 -0.893 -0.035
C -0.939 1.443 -0.333
C 1.160 -0.539 3.610
C -1.050 0.368 0.796
H -0.844 0.135 3.706
F -2.827 0.673 -3.958
H -0.559 -1.250 2.647
C 0.839 1.669 -2.205
C -1.730 1.210 -3.447
H 0.072 1.516 2.045
F -2.053 2.402 -2.928
C 0.578 -2.626 -0.502
H 1.548 -2.678 -0.010
C 0.277 -0.473 -0.955
N 0.638 -1.703 -1.632
H -0.098 -1.935 -2.291
H -2.041 0.400 1.261
N 0.016 0.542 1.775
S 2.635 -0.485 2.772
H 1.597 1.864 -1.448
N 1.325 -0.865 4.864
H 1.307 1.154 -3.041
H 1.115 -0.185 -0.314
F -0.889 1.449 -4.458
H -1.752 -1.064 -0.614
C -0.234 0.803 -1.578
C -0.161 -0.287 2.964
H 0.446 2.623 -2.547
H -0.364 2.301 0.019
O -1.235 0.358 -2.544
H 0.259 -3.615 -0.819
H -1.922 1.805 -0.619
O -0.364 -2.109 0.500
N 2.638 -1.083 5.147
N 3.449 -0.929 4.172

**C[C@]1(OC(F)(F)F)C[C@H](S(N)(=O)=O)CN[C@H]1[N+](=O)[O-], C7H12F3N3O5S**

Rotational constants (GHz): 0.505, 0.255, 0.205

31
C[C@]1(OC(F)(F)F)C[C@H](S(N)(=O)=O)CN[C@H]1[N+](=O)[O-] C7H12F3N3O5S
H -2.042 2.094 -0.199
H -2.849 0.525 -0.241
O 0.592 1.052 -3.480
C -0.733 0.475 -0.640
F -1.153 -2.695 -2.114
N 0.365 -1.874 3.103
H -2.388 1.333 -1.750
C -1.628 -1.591 -1.565
O 1.228 0.437 3.331
S 1.472 -0.768 2.601
H 1.747 -0.017 -1.730
H 0.789 -2.777 3.261
O -0.615 -0.722 -1.454
H -0.151 -1.537 3.902
F -2.173 -1.916 -0.384
H 3.038 -0.070 0.241
C 0.407 1.369 -1.175
H -1.125 -0.518 1.230
C -2.093 1.141 -0.723
C 1.015 -0.485 0.906
H 2.167 1.337 0.842
N 1.712 0.783 -1.110
H -0.382 1.072 1.383
C -0.369 0.142 0.810
C 2.069 0.421 0.255
O 2.758 -1.388 2.588
N 0.128 1.753 -2.602
H 1.028 -1.469 0.436
F -2.620 -1.142 -2.334
H 0.388 2.304 -0.617
O -0.583 2.734 -2.770